Computed conformers (gas phase, atoms numbered as in the SMILES, hydrogens last, ±0.004 eV):

O=S(=O)(Nc1nnccc1F)[C@H]1C[C@@H]1C[C@@H](O)OC(F)(F)F:

conformer	shape	ΔE (eV)
1	O1-S2-N4-C5 -21°; S2-N4-C5-N6 -42°; O1-S2-C12-C13 -39°; C13-C14-C15-C16 -153°; C14-C15-C16-O17 -56°; hydrogen bond O17-H···N6 1.98 Å	0.000
2	O1-S2-N4-C5 -171°; S2-N4-C5-N6 -33°; O1-S2-C12-C13 91°; C13-C14-C15-C16 116°; C14-C15-C16-O17 56°; hydrogen bond O17-H···N7 2.08 Å	0.112
3	O1-S2-N4-C5 -33°; S2-N4-C5-N6 -37°; O1-S2-C12-C13 -43°; C13-C14-C15-C16 87°; C14-C15-C16-O17 175°	0.193
4	O1-S2-N4-C5 -169°; S2-N4-C5-N6 -32°; O1-S2-C12-C13 -30°; C13-C14-C15-C16 -148°; C14-C15-C16-O17 71°	0.236
5	O1-S2-N4-C5 6°; S2-N4-C5-N6 -125°; O1-S2-C12-C13 96°; C13-C14-C15-C16 85°; C14-C15-C16-O17 173°	0.259

CC(C)(C)/C(C[N+](=O)[O-])=N/O:

conformer	shape	ΔE (eV)
1	C1-C2-C5-C6 59°; C2-C5-C6-N7 -114°; C5-C6-N7-O8 30°; C5-N10-O11-H23 -178°	0.000
2	C1-C2-C5-C6 -75°; C2-C5-C6-N7 68°; C5-C6-N7-O8 -123°; C5-N10-O11-H23 179°	0.072